Vibrations of COC(=O)C(O)(O)Cc1ccc(C#N)cc1, C11H11NO4 (calculated, isolated molecules, harmonic)

Vibrational wavenumbers, cm⁻¹: 28, 38, 66, 74, 104, 139, 151, 158, 185, 222, 246, 269, 295, 332, 363, 397, 411, 430, 445, 507, 511, 549, 554, 595, 641, 656, 725, 752, 802, 830, 850, 857, 873, 926, 977, 993, 1007, 1043, 1079, 1087, 1117, 1136, 1185, 1200, 1217, 1221, 1232, 1239, 1300, 1318, 1341, 1358, 1397, 1443, 1455, 1478, 1493, 1498, 1506, 1548, 1611, 1661, 1782, 2280, 3070, 3074, 3135, 3156, 3188, 3190, 3199, 3209, 3214, 3703, 3821
Zero-point energy: 5.650 eV
Entropy at 298.15 K (vibrations below 60 cm^-1 counted as 60): 520.8 J/(mol K)
Rotational constants (GHz): 0.984, 0.316, 0.280